# Proton affinities, computed (isolated molecules, 298.15 K, machine-learned potential, ±1.9 kJ/mol)

## N#CCn1cccc1

| ion formed | atom | proton affinity (kJ/mol) |
| --- | --- | --- |
| [NH+]#CCn1cccc1 | N | 774 |

## NC(=O)n1cccc1

| ion formed | atom | proton affinity (kJ/mol) |
| --- | --- | --- |
| NC(=[OH+])n1cccc1 | O | 853 |

## O=C(O)n1cccc1

| ion formed | atom | proton affinity (kJ/mol) |
| --- | --- | --- |
| OC(=[OH+])n1cccc1 | O | 799 |

## BrC1CCNCC1

| ion formed | atom | proton affinity (kJ/mol) |
| --- | --- | --- |
| BrC1CC[NH2+]CC1 | N | 936 |